Computed reaction enthalpies from bond strengths (isolated molecules, 298.15 K, bond dissociation enthalpies in kJ/mol, ±2 kJ/mol)

CC(=O)CC#CCC(=O)O + hydrogen sulfide, S → O=C(O)S + CC#CCC(C)=O
Broken: C-C in CC(=O)CC#CCC(=O)O 335, S-H in hydrogen sulfide, S 380
Formed: C-S in O=C(O)S 327, C-H in CC#CCC(C)=O 381
ΔH = 715 - 708 = 7 kJ/mol

CC(=O)CC#CCC(C)=O + hydrogen peroxide, OO → methanol, CO + CC(=O)CC#CCC(=O)O
Broken: C-C in CC(=O)CC#CCC(C)=O 357, O-O in hydrogen peroxide, OO 210
Formed: C-O in methanol, CO 384, C-O in CC(=O)CC#CCC(=O)O 458
ΔH = 567 - 842 = -275 kJ/mol

CC(=O)CC#CCCc1ccccc1 + ammonia, N → NC(=O)CC#CCCc1ccccc1 + methane, C
Broken: C-C in CC(=O)CC#CCCc1ccccc1 361, N-H in ammonia, N 449
Formed: C-N in NC(=O)CC#CCCc1ccccc1 429, C-H in methane, C 438
ΔH = 810 - 867 = -57 kJ/mol